Conformers of COC(=O)/C(C)=C\OC(C)=O (calculated, isolated molecules, atoms numbered as in the SMILES, hydrogens last, ±0.004 eV)

conformer,shape,relative energy (eV)
1,C1-O2-C3-O4 0°; O2-C3-C5-C6 179°; C5-C7-O8-C9 178°; C7-O8-C9-C10 180°,0.000
2,C1-O2-C3-O4 0°; O2-C3-C5-C6 -2°; C5-C7-O8-C9 180°; C7-O8-C9-C10 -179°,0.006